**Calculated conformers (gas phase, atoms numbered as in the SMILES, hydrogens last, ±0.1 kcal/mol)**

**C=C[C@H]1CCC[C@H](C(=O)[C@@H]2C[C@H](OCC)C[C@]2(S)C#N)N1**

conformer: shape | relative energy (kcal/mol)
- 1: C1-C2-C3-C4 -133°; C6-C7-C8-O9 11°; C7-C8-C10-C11 -52°; C11-C12-O13-C14 149°; C12-O13-C14-C15 70°; C2 on C3 equatorial; C8 on C7 axial | 0.00
- 2: C1-C2-C3-C4 120°; C6-C7-C8-O9 -5°; C7-C8-C10-C11 -140°; C11-C12-O13-C14 63°; C12-O13-C14-C15 61°; C2 on C3 equatorial; C8 on C7 axial | 0.92
- 3: C1-C2-C3-C4 0°; C6-C7-C8-O9 12°; C7-C8-C10-C11 -54°; C11-C12-O13-C14 148°; C12-O13-C14-C15 68°; C2 on C3 equatorial; C8 on C7 axial | 2.90
- 4: C1-C2-C3-C4 -131°; C6-C7-C8-O9 12°; C7-C8-C10-C11 -51°; C11-C12-O13-C14 167°; C12-O13-C14-C15 -179° | 3.16
- 5: C1-C2-C3-C4 6°; C6-C7-C8-O9 13°; C7-C8-C10-C11 -143°; C11-C12-O13-C14 144°; C12-O13-C14-C15 68° | 5.06

**C=C[C@H]1CCC[C@@H](C(=O)[C@H]2C[C@H](OCC)C[C@]2(S)C#N)N1**

- 1: C1-C2-C3-C4 -111°; C6-C7-C8-O9 134°; C7-C8-C10-C11 174°; C11-C12-O13-C14 152°; C12-O13-C14-C15 72°; C2 on C3 equatorial; C8 on C7 equatorial | 0.00
- 2: C1-C2-C3-C4 120°; C6-C7-C8-O9 -75°; C7-C8-C10-C11 156°; C11-C12-O13-C14 95°; C12-O13-C14-C15 -69°; C2 on C3 equatorial; C8 on C7 equatorial | 0.27
- 3: C1-C2-C3-C4 119°; C6-C7-C8-O9 131°; C7-C8-C10-C11 107°; C11-C12-O13-C14 98°; C12-O13-C14-C15 -72°; C2 on C3 equatorial; C8 on C7 equatorial | 0.61
- 4: C1-C2-C3-C4 -113°; C6-C7-C8-O9 -91°; C7-C8-C10-C11 -28°; C11-C12-O13-C14 179°; C12-O13-C14-C15 -178°; C2 on C3 equatorial; C8 on C7 equatorial | 1.88
- 5: C1-C2-C3-C4 6°; C6-C7-C8-O9 -139°; C7-C8-C10-C11 60°; C11-C12-O13-C14 -53°; C12-O13-C14-C15 -178°; C2 on C3 equatorial; C8 on C7 equatorial | 3.38

**C=C[C@H]1CCC[C@H](C(=O)Nc2cccc3ccccc23)CC1**

- 1: C1-C2-C3-C4 117°; C6-C7-C8-O9 -28°; C7-C8-N10-C11 174°; C8-N10-C11-C12 17° | 0.00
- 2: C1-C2-C3-C4 -120°; C6-C7-C8-O9 -29°; C7-C8-N10-C11 174°; C8-N10-C11-C12 -6° | 0.43
- 3: C1-C2-C3-C4 -7°; C6-C7-C8-O9 -41°; C7-C8-N10-C11 172°; C8-N10-C11-C12 -5° | 0.54
- 4: C1-C2-C3-C4 6°; C6-C7-C8-O9 -48°; C7-C8-N10-C11 178°; C8-N10-C11-C12 -13° | 0.55
- 5: C1-C2-C3-C4 -1°; C6-C7-C8-O9 -52°; C7-C8-N10-C11 176°; C8-N10-C11-C12 -2° | 0.92

**C=C[C@H]1CCC[C@@]([C@@H](N)C(C)C)(N(C)c2cnn[nH]2)S1**

- 1: C1-C2-C3-C4 127°; C6-C7-C8-N9 66°; C7-C8-N9-H32 -151°; C7-C8-C10-C11 -87°; C6-C7-N13-C14 136°; hydrogen bond N19-H···N9 2.16 Å | 0.00
- 2: C1-C2-C3-C4 125°; C6-C7-C8-N9 38°; C7-C8-N9-H32 179°; C7-C8-C10-C11 70°; C6-C7-N13-C14 156°; C2 on C3 axial; C8 on C7 equatorial; N13 on C7 axial; hydrogen bond N19-H···N9 1.91 Å | 0.61
- 3: C1-C2-C3-C4 -3°; C6-C7-C8-N9 -62°; C7-C8-N9-H32 63°; C7-C8-C10-C11 -89°; C6-C7-N13-C14 -177° | 2.24
- 4: C1-C2-C3-C4 -3°; C6-C7-C8-N9 -160°; C7-C8-N9-H32 -63°; C7-C8-C10-C11 162°; C6-C7-N13-C14 -54° | 2.50
- 5: C1-C2-C3-C4 -120°; C6-C7-C8-N9 -86°; C7-C8-N9-H32 -176°; C7-C8-C10-C11 -176°; C6-C7-N13-C14 46°; C2 on C3 equatorial; C8 on C7 axial; N13 on C7 equatorial | 3.02